Reaction energies (computed, isolated molecules, 298.15 K, ±3 kJ/mol)

reaction	type	ΔH (kJ/mol)
NC(=O)C=CCC(=O)O + hydrogen chloride (Cl) ⇌ NC(=O)CC(Cl)CC(=O)O	addition of hydrogen chloride to the C=C bond	-60
NC(=O)C=CCC(=O)O + water (O) ⇌ ammonia (N) + O=C(O)C=CCC(=O)O	hydrolysis of the C(=O)-N bond	11
NC(=O)C=CCC(=O)O + methane (C) ⇌ CC=CCC(=O)O + formamide (NC=O)	exchange of groups with methane	42
NC(=O)C=CCC(=O)O + water (O) ⇌ NC(=O)C(O)CCC(=O)O	addition of water to the C=C bond	-53